## Calculated isomers (gas phase, 298.15 K)

### C13H12N2O3 (±1.2 kJ/mol)

isomer: relative enthalpy (kJ/mol)
- C=C[C@H](CC#N)O/C=C\c1ccc([N+](=O)[O-])cc1: 0
- C=C[C@H](CC#N)O/C=C/c1ccc([N+](=O)[O-])cc1: 5

### C15H27N (±1.1 kJ/mol)

- C1CCC(N[C@@]23CCCC[C@H]2CCCC3)C1: 0
- C1CCC(N[C@@]23CCCC[C@@H]2CCCC3)C1: 6

### C13H14N4O3S (±4 kJ/mol)

- COc1ccc(N)cc1/C(=N\c1ccncc1)S(N)(=O)=O: 0
- CS[C@H](C)c1cc2nonc2cc1[C@@H](C)Oc1nnco1: 238

### C6H12O2S (±0.8 kJ/mol)

- C[C@H](CC=O)C[S@](C)=O: 0
- C[C@H](CC=O)C[S@@](C)=O: 1

### C11H10N6O4S (±4 kJ/mol)

- O=C(Nc1ccco1)c1nnc([C@H](CCO)c2nnsn2)o1: 0
- CCN(C#CCc1noc(OC(C)=O)n1)C(=O)c1nnns1: 196

### C5H6ClF3O2 (±0.9 kJ/mol)

- FC(F)(F)O[C@H](Cl)C[C@H]1CO1: 0
- FC(F)(F)O[C@H](Cl)C[C@@H]1CO1: 1